Computed hydrolysis of the C(=O)-O bond with O by substituent (gas phase, 298.15 K, machine-learned potential, ±0.04 eV)

substituent: molecule; product; reaction enthalpy (eV)
- difluoromethyl: C=CCCC(=O)OC(=O)CC(F)F; C=CCCC(=O)O + O=C(O)CC(F)F; -0.468
- H: C=CCCC(=O)OC(C)=O; C=CCCC(=O)O + CC(=O)O; -0.450
- 4-cyanophenyl: C=CCCC(=O)OC(=O)Cc1ccc(C#N)cc1; C=CCCC(=O)O + N#Cc1ccc(CC(=O)O)cc1; -0.383
- 4-chlorophenyl: C=CCCC(=O)OC(=O)Cc1ccc(Cl)cc1; C=CCCC(=O)O + O=C(O)Cc1ccc(Cl)cc1; -0.379
- phenyl: C=CCCC(=O)OC(=O)Cc1ccccc1; C=CCCC(=O)O + O=C(O)Cc1ccccc1; -0.363